Computed positions (Å), relaxed molecules. Atoms in the order of the SMILES, hydrogens last

34
C15H18O
O 0.199 2.687 0.469
C -0.235 1.639 0.883
C 0.544 0.648 1.745
C 1.891 0.342 1.112
C 2.759 -0.815 1.653
C 3.216 -1.077 0.201
C 1.957 -0.322 -0.283
C -0.419 -0.525 1.950
C -1.817 0.084 1.752
C -1.644 1.095 0.620
C -1.671 0.526 -0.789
C -1.845 -0.830 -1.059
C -1.842 -1.298 -2.372
C -1.666 -0.417 -3.430
C -1.493 0.940 -3.169
C -1.492 1.405 -1.861
H 0.713 1.153 2.703
H 2.476 1.263 1.088
H 3.513 -0.582 2.402
H 2.135 -1.632 2.016
H 3.340 -2.110 -0.113
H 4.123 -0.522 -0.032
H 1.126 -1.008 -0.446
H 2.043 0.334 -1.146
H -0.235 -1.294 1.199
H -0.308 -0.989 2.927
H -2.586 -0.659 1.556
H -2.108 0.621 2.657
H -2.351 1.922 0.674
H -1.986 -1.536 -0.254
H -1.978 -2.354 -2.561
H -1.665 -0.781 -4.446
H -1.357 1.635 -3.984
H -1.340 2.456 -1.659

Bonds of each atom but hydrogen, with their lengths:
O1: C2 1.207
C2: O1 1.207, C3 1.527, C10 1.533
C3: C2 1.527, C4 1.519, C8 1.531, H17 1.096
C4: C3 1.519, C5 1.544, C7 1.546, H18 1.091
C5: C4 1.544, C6 1.545, H19 1.088, H20 1.090
C6: C5 1.545, C7 1.546, H21 1.087, H22 1.089
C7: C4 1.546, C6 1.546, H23 1.090, H24 1.087
C8: C3 1.531, C9 1.538, H25 1.091, H26 1.087
C9: C8 1.538, C10 1.528, H27 1.087, H28 1.092
C10: C2 1.533, C9 1.528, C11 1.520, H29 1.089
C11: C10 1.520, C12 1.394, C16 1.398
C12: C11 1.394, C13 1.394, H30 1.080
C13: C12 1.394, C14 1.388, H31 1.081
C14: C13 1.388, C15 1.393, H32 1.079
C15: C14 1.393, C16 1.388, H33 1.080
C16: C11 1.398, C15 1.388, H34 1.081

Double bond: O1=C2
Aromatic bonds: C11:C12, C11:C16, C12:C13, C13:C14, C14:C15, C15:C16

C3 [C@H]: H17, C4, C8 anticlockwise seen from C2

SMILES: O=C1[C@H](C2CCC2)CC[C@@H]1c1ccccc1


14
C4H6N2O2
N 1.168 -0.964 -1.863
C 0.536 -0.274 -0.868
C -0.332 0.754 -0.788
C -0.234 0.817 0.706
N -1.511 0.486 1.439
O -1.925 1.316 2.235
O -2.055 -0.576 1.186
C 0.747 -0.385 0.621
H 0.758 -0.904 -2.780
H 1.476 -1.889 -1.625
H -0.876 1.354 -1.499
H 0.129 1.724 1.179
H 1.751 -0.162 0.977
H 0.367 -1.296 1.080

Bonds of each atom but hydrogen, with their lengths:
N1: C2 1.366, H9 1.006, H10 1.004
C2: N1 1.366, C3 1.348, C8 1.508
C3: C2 1.348, C4 1.499, H11 1.078
C4: C3 1.499, N5 1.509, C8 1.554, H12 1.085
N5: C4 1.509, O6 1.222, O7 1.220
O6: N5 1.222
O7: N5 1.220
C8: C2 1.508, C4 1.554, H13 1.088, H14 1.089

Double bonds: C2=C3, N5=O6

C4 [C@@H]: H12, N5, C8 clockwise seen from C3

SMILES: NC1=C[C@@H]([N+](=O)[O-])C1